Distorted molecules, computed forces (meV/Å, ±9) and positions (Å). Atoms in the order of the SMILES, hydrogens last

Cc1ccc(/C=C\C=C\c2ccco2)cc1:

Energy above the relaxed shape: 436 meV

atom	Fx (meV/Å)	Fy (meV/Å)	Fz (meV/Å)	x (Å)	y (Å)	z (Å)
C1	-18	22	-6	-3.308	3.625	0.787
C2	13	-29	-16	-1.935	3.039	0.623
C3	-12	28	11	-0.873	3.479	1.415
C4	38	10	23	0.401	2.957	1.255
C5	23	-10	0	0.659	1.957	0.310
C6	-34	31	12	2.024	1.430	0.183
C7	15	-139	-36	2.396	0.160	-0.078
C8	-236	38	46	1.526	-0.988	-0.208
C9	1979	1123	-88	1.988	-2.205	-0.558
C10	-5720	-4	954	1.313	-3.397	-0.703
C11	1441	-1559	-580	1.490	-4.673	-1.009
C12	-148	34	37	0.268	-5.411	-0.968
C13	828	734	21	-0.692	-4.522	-0.616
O14	1534	-194	-296	-0.160	-3.284	-0.436
C15	4	-14	-20	-0.399	1.533	-0.497
C16	-20	26	21	-1.673	2.065	-0.338
H17	3	-1	-5	-3.599	3.653	1.837
H18	4	-1	1	-4.050	3.044	0.244
H19	1	-14	6	-3.342	4.649	0.411
H20	2	-13	-7	-1.047	4.242	2.164
H21	-22	-7	-12	1.211	3.315	1.878
H22	-2	-5	2	2.816	2.154	0.344
H23	-2	4	-3	3.458	-0.040	-0.164
H24	24	-23	-7	0.473	-0.871	0.012
H25	234	347	36	3.041	-2.340	-0.777
H26	6	-345	-78	2.472	-5.041	-1.251
H27	91	-6	-16	0.122	-6.457	-1.170
H28	-19	-33	-4	-1.751	-4.605	-0.459
H29	1	1	7	-0.221	0.803	-1.274
H30	-4	-5	-2	-2.475	1.723	-0.978

C#CC/C=C\C(=O)COC:

Energy above the relaxed shape: 7539 meV

atom	Fx (meV/Å)	Fy (meV/Å)	Fz (meV/Å)	x (Å)	y (Å)	z (Å)
C1	9109	-1782	-3191	-5.127	0.644	-0.047
C2	-10765	1400	4155	-3.903	0.422	-0.498
C3	4435	3306	-3770	-2.566	0.200	-0.674
C4	-19425	1799	-3382	-1.679	-0.228	0.483
C5	26032	-2101	1862	-0.554	-0.269	0.586
C6	-3473	794	-3748	0.533	0.134	-0.596
O7	2504	-1273	4498	0.023	0.480	-1.746
C8	-5664	3584	8528	2.133	0.101	-0.528
O9	-438	1491	-2363	2.348	-0.631	0.817
C10	-27	3882	-12243	3.689	-0.650	1.134
H11	-1623	380	333	-6.081	0.886	0.242
H12	-43	-504	697	-2.349	-0.300	-1.635
H13	-436	-2743	1842	-2.207	1.339	-1.201
H14	-1553	-991	2194	-2.276	-0.428	1.285
H15	-3080	1794	-2025	0.233	-0.787	1.461
H16	830	-1323	361	2.337	1.206	-0.583
H17	2611	-4216	-5723	2.343	-0.466	-1.250
H18	395	1175	1384	4.153	0.264	0.839
H19	-1867	708	823	4.390	-1.277	0.324
H20	2476	-5376	9769	3.954	-1.173	1.813